One bond to hydrogen stretched or pressed, calculated positions (Å) and forces (eV/Å, ±0.009). Atoms in the order of the SMILES, hydrogens last

molecule                               bond     relaxed length (Å)  length (Å)  force on H, away from its neighbour (eV/Å)  energy above the relaxed shape (eV)
C=C/C=C(/C(=O)Cl)c1ccncc1              C2–H16   1.083               1.407       -4.756                                      1.043
COC(=O)[C@@H]1CC[C@H]1c1ccccc1         C12–H26  1.081               0.952       6.663                                       0.379
COP(=O)(CBr)OC                         C1–H10   1.085               0.997       3.853                                       0.155
Cc1ccc([C@@H]2COC(=O)[C@H]2C(N)=O)cc1  N13–H26  1.009               1.109       -3.245                                      0.181
C=C[C@@H](NC(C)=O)OC(=O)CCOC           C12–H26  1.095               1.205       -2.533                                      0.154
OCCC=C=C[C@@H]1CO1                     C2–H11   1.094               0.964       6.154                                       0.354

## C=C/C=C(/C(=O)Cl)c1ccncc1

atom x y z Fx Fy Fz
C1 0.364 1.734 -2.995 0.221 0.104 0.301
C2 0.254 1.085 -1.827 2.350 1.121 3.061
C3 -0.684 -0.002 -1.646 0.201 0.085 0.292
C4 -0.844 -0.686 -0.495 -0.008 -0.036 0.034
C5 -1.810 -1.793 -0.350 -0.009 -0.056 0.079
O6 -1.986 -2.417 0.648 0.014 0.055 -0.079
Cl7 -2.762 -2.197 -1.809 0.002 0.010 0.003
C8 -0.056 -0.384 0.730 -0.025 -0.033 0.002
C9 -0.510 0.538 1.666 0.013 -0.009 0.019
C10 0.276 0.801 2.782 -0.026 0.009 0.000
N11 1.452 0.217 3.018 0.004 -0.001 -0.009
C12 1.873 -0.673 2.116 0.039 -0.034 0.002
C13 1.164 -1.007 0.968 -0.027 0.014 0.031
H14 -0.252 1.463 -3.842 -0.034 -0.051 0.022
H15 1.065 2.543 -3.125 0.002 0.014 -0.024
H16 1.061 1.452 -0.734 -2.733 -1.243 -3.689
H17 -1.292 -0.275 -2.500 0.026 0.039 -0.025
H18 -1.455 1.045 1.531 0.001 0.004 -0.004
H19 -0.055 1.519 3.521 -0.002 0.003 0.004
H20 2.827 -1.142 2.321 -0.024 0.013 -0.004
H21 1.557 -1.736 0.275 0.015 -0.009 -0.015

## COC(=O)[C@@H]1CC[C@H]1c1ccccc1

atom x y z Fx Fy Fz
C1 -2.879 1.151 2.557 0.001 0.013 -0.031
O2 -1.838 1.333 1.589 -0.016 -0.015 -0.009
C3 -2.109 0.810 0.378 0.027 0.040 0.040
O4 -3.143 0.247 0.120 -0.033 -0.023 -0.009
C5 -0.970 0.981 -0.579 0.012 0.016 0.004
C6 -1.324 1.197 -2.065 0.000 -0.022 0.012
C7 -0.175 0.243 -2.446 0.012 0.001 0.013
C8 -0.237 -0.323 -1.008 -0.021 -0.019 -0.011
C9 1.027 -0.717 -0.310 0.012 0.008 0.024
C10 1.228 -0.429 1.040 0.002 0.010 0.005
C11 2.400 -0.818 1.680 -0.081 0.011 -0.068
C12 3.387 -1.501 0.979 -5.433 1.777 -2.991
C13 3.198 -1.789 -0.368 -0.131 0.072 0.000
C14 2.027 -1.397 -1.007 0.040 -0.036 -0.018
H15 -3.794 1.629 2.219 0.005 -0.001 0.002
H16 -3.069 0.092 2.712 0.004 -0.011 0.004
H17 -2.515 1.615 3.466 0.004 0.002 0.009
H18 -0.259 1.717 -0.206 -0.007 -0.006 -0.004
H19 -2.297 0.760 -2.278 -0.005 0.001 -0.003
H20 -1.286 2.217 -2.436 0.000 0.016 -0.006
H21 -0.338 -0.448 -3.269 -0.002 -0.003 -0.010
H22 0.760 0.780 -2.602 0.001 0.006 -0.005
H23 -0.962 -1.141 -0.977 0.006 0.005 -0.001
H24 0.469 0.111 1.592 -0.015 0.005 -0.002
H25 2.543 -0.584 2.726 0.003 -0.002 -0.002
H26 4.191 -1.763 1.416 5.622 -1.843 3.065
H27 3.963 -2.314 -0.923 0.007 -0.006 0.001
H28 1.888 -1.619 -2.057 -0.014 0.006 -0.008

## COP(=O)(CBr)OC

atom x y z Fx Fy Fz
C1 0.261 2.111 -0.809 2.866 -2.251 0.462
O2 -0.293 0.786 -0.743 0.008 -0.073 0.034
P3 0.364 -0.314 0.183 0.018 0.029 0.021
O4 1.144 0.216 1.297 -0.026 -0.015 -0.032
C5 1.231 -1.437 -0.922 0.017 -0.004 0.033
Br6 2.655 -0.495 -1.833 0.012 -0.001 -0.008
O7 -0.857 -1.244 0.542 -0.017 -0.001 -0.003
C8 -1.801 -0.787 1.523 0.015 -0.001 0.003
H9 0.937 2.171 -1.658 0.061 -0.035 0.019
H10 -0.505 2.737 -0.935 -2.980 2.394 -0.481
H11 0.794 2.340 0.110 0.047 -0.043 -0.017
H12 0.562 -1.831 -1.678 -0.012 -0.011 -0.015
H13 1.684 -2.244 -0.353 -0.010 0.015 -0.009
H14 -1.278 -0.384 2.388 -0.001 -0.004 -0.003
H15 -2.445 -0.028 1.085 0.005 0.001 0.001
H16 -2.389 -1.651 1.811 -0.004 0.000 -0.005

## Cc1ccc([C@@H]2COC(=O)[C@H]2C(N)=O)cc1

atom x y z Fx Fy Fz
C1 -2.198 -3.999 -0.053 0.030 0.004 0.003
C2 -1.664 -2.597 0.027 0.009 0.005 0.030
C3 -1.383 -2.004 1.257 -0.011 -0.018 -0.018
C4 -0.858 -0.719 1.331 -0.006 -0.005 -0.021
C5 -0.603 0.013 0.175 -0.002 0.002 -0.008
C6 -0.009 1.393 0.273 0.008 -0.009 -0.008
C7 -0.745 2.463 -0.536 -0.004 0.008 0.013
O8 0.243 3.450 -0.898 0.043 -0.005 -0.006
C9 1.480 2.936 -0.813 -0.098 -0.070 0.038
O10 2.459 3.545 -1.149 0.056 0.063 -0.048
C11 1.415 1.522 -0.258 -0.008 0.012 0.006
C12 2.484 1.218 0.790 0.099 0.133 -0.146
N13 3.745 1.545 0.418 0.328 2.091 -2.279
O14 2.199 0.675 1.837 -0.025 -0.051 0.094
C15 -0.881 -0.577 -1.058 0.011 0.009 0.019
C16 -1.404 -1.862 -1.129 -0.017 -0.016 -0.021
H17 -1.381 -4.721 -0.104 -0.005 0.007 -0.001
H18 -2.815 -4.135 -0.939 -0.013 -0.001 -0.010
H19 -2.796 -4.242 0.823 -0.010 0.001 0.005
H20 -1.573 -2.555 2.169 -0.002 0.004 -0.005
H21 -0.623 -0.286 2.293 0.006 0.005 0.021
H22 0.009 1.686 1.323 0.003 0.005 -0.001
H23 -1.174 2.065 -1.455 0.009 0.002 0.001
H24 -1.519 2.970 0.031 0.006 -0.002 -0.009
H25 1.585 0.847 -1.102 0.004 -0.006 -0.010
H26 3.869 2.317 -0.369 -0.474 -2.208 2.333
H27 4.453 1.459 1.125 0.054 0.035 0.020
H28 -0.688 -0.040 -1.979 0.002 0.002 0.001
H29 -1.616 -2.299 -2.097 0.004 0.002 0.006

## C=C[C@@H](NC(C)=O)OC(=O)CCOC

atom x y z Fx Fy Fz
C1 1.738 -1.612 -0.250 0.026 -0.011 -0.027
C2 1.054 -1.749 0.882 0.013 -0.026 0.008
C3 -0.012 -0.811 1.356 -0.036 0.005 -0.010
N4 0.349 -0.253 2.618 0.028 0.017 0.030
C5 -0.607 0.251 3.464 -0.069 -0.016 -0.014
C6 -0.076 0.985 4.669 0.035 -0.015 -0.026
O7 -1.794 0.109 3.254 0.059 0.011 0.014
O8 -0.195 0.279 0.432 0.008 -0.001 0.010
C9 -1.074 0.061 -0.564 0.000 -0.020 0.011
O10 -1.676 -0.968 -0.720 -0.006 -0.007 0.011
C11 -1.195 1.262 -1.466 -0.042 -0.074 -0.059
C12 -0.886 0.855 -2.890 -1.283 -1.690 -0.606
O13 0.455 0.418 -2.924 -0.180 -0.013 -0.027
C14 0.802 -0.090 -4.192 0.037 -0.016 -0.026
H15 1.553 -0.795 -0.935 0.001 -0.006 0.008
H16 2.493 -2.337 -0.521 -0.023 0.021 0.010
H17 1.240 -2.585 1.546 -0.005 0.010 -0.006
H18 -0.969 -1.318 1.468 0.017 0.011 -0.004
H19 1.306 0.021 2.751 -0.016 -0.010 -0.006
H20 -0.656 0.693 5.538 -0.015 -0.007 0.018
H21 0.980 0.794 4.849 -0.015 0.001 0.002
H22 -0.220 2.052 4.510 -0.003 0.022 0.000
H23 -0.519 2.048 -1.139 0.006 -0.001 -0.013
H24 -2.221 1.622 -1.405 0.000 0.002 -0.001
H25 -1.027 1.703 -3.569 -0.056 -0.096 -0.032
H26 -1.623 -0.036 -3.228 1.536 1.885 0.710
H27 0.170 -0.942 -4.461 -0.001 0.018 0.022
H28 0.705 0.679 -4.964 -0.002 -0.006 0.003
H29 1.838 -0.415 -4.140 -0.013 0.013 0.000

## OCCC=C=C[C@@H]1CO1

atom x y z Fx Fy Fz
O1 -1.397 0.770 0.986 -0.059 0.095 -0.158
C2 -0.769 0.351 2.176 2.374 5.027 -1.774
C3 0.743 0.199 2.011 0.052 0.105 -0.040
C4 1.053 -0.915 1.048 -0.009 -0.004 0.011
C5 1.197 -0.724 -0.237 0.005 -0.020 0.015
C6 1.249 -0.495 -1.525 -0.036 0.001 -0.015
C7 0.013 -0.421 -2.350 0.029 0.004 0.010
C8 -0.886 0.735 -2.273 -0.005 -0.016 -0.001
O9 -1.224 -0.513 -1.648 -0.010 -0.002 -0.003
H10 -1.282 0.090 0.309 -0.008 -0.003 0.002
H11 -1.147 -0.476 2.496 -2.438 -5.294 1.978
H12 -0.976 1.120 2.918 0.052 0.098 -0.028
H13 1.146 1.140 1.638 0.017 -0.017 0.005
H14 1.194 -0.008 2.982 0.016 -0.004 0.016
H15 1.065 -1.931 1.429 0.003 0.012 -0.013
H16 2.195 -0.347 -2.030 0.014 0.005 -0.006
H17 0.031 -0.983 -3.277 -0.001 -0.001 -0.004
H18 -1.504 0.993 -3.123 -0.001 0.000 -0.007
H19 -0.650 1.527 -1.575 0.005 0.011 0.008